Proton affinity by substituent, calculated (isolated molecules, 298.15 K, ±2 kJ/mol)

{"substituent": "carboxy", "molecule": "C=CCC(=O)C(O)C(=O)O", "product": "C=CCC(=[OH+])C(O)C(=O)O", "proton_affinity_kj_per_mol": 819.3}
{"substituent": "phenoxy", "molecule": "C=CCC(=O)C(O)Oc1ccccc1", "product": "C=CCC(=[OH+])C(O)Oc1ccccc1", "proton_affinity_kj_per_mol": 825.7}
{"substituent": "H", "molecule": "C=CCC(=O)CO", "product": "C=CCC(=[OH+])CO", "proton_affinity_kj_per_mol": 832.7}
{"substituent": "propargyl", "molecule": "C#CCC(O)C(=O)CC=C", "product": "C#CCC(O)C(=[OH+])CC=C", "proton_affinity_kj_per_mol": 840.6}
{"substituent": "4-chlorophenyl", "molecule": "C=CCC(=O)C(O)c1ccc(Cl)cc1", "product": "C=CCC(=[OH+])C(O)c1ccc(Cl)cc1", "proton_affinity_kj_per_mol": 845.9}
{"substituent": "4-methoxyphenyl", "molecule": "C=CCC(=O)C(O)c1ccc(OC)cc1", "product": "C=CCC(=[OH+])C(O)c1ccc(OC)cc1", "proton_affinity_kj_per_mol": 870.3}